Bond dissociation enthalpies of CSCC(CN)[N+](=O)[O-] (calculated, isolated molecules, 298.15 K, machine-learned potential, ±0.5 kcal/mol)

bond,radicals formed,bond dissociation enthalpy (kcal/mol)
C-S,[CH3] (methyl radical) + NCC(C[S])[N+](=O)[O-],74.2
C-S,C[S] + [CH2]C(CN)[N+](=O)[O-],73.2
C-C,[CH2]SC + NC[CH][N+](=O)[O-],79.9
C-C,CSC[CH][N+](=O)[O-] + [CH2]N,79.6
C-N,[CH2]C(CSC)[N+](=O)[O-] + [NH2] (amino radical),87.5
C-H,[CH2]SCC(CN)[N+](=O)[O-] + [H] (hydrogen atom),93.7
C-H,CS[CH]C(CN)[N+](=O)[O-] + [H] (hydrogen atom),91.9
C-H,CSC[C](CN)[N+](=O)[O-] + [H] (hydrogen atom),93.8
C-H,CSCC([CH]N)[N+](=O)[O-] + [H] (hydrogen atom),90.9
N-H,CSCC(C[NH])[N+](=O)[O-] + [H] (hydrogen atom),101.1
C-N,CSC[CH]CN + O=[N+][O-],61.6